Electron affinities of radicals, calculated (gas phase, 298.15 K, ±2 kJ/mol)

radical: anion | electron affinity (kJ/mol)
CC(=O)[CH]NC(=O)OCc1ccccc1: CC(=O)[CH-]NC(=O)OCc1ccccc1 | 172.8
CC(=O)COC(=O)N[CH]C#N: CC(=O)COC(=O)N[CH-]C#N | 173.1
CC(=O)[CH]NC(=O)OCOC(C)=O: CC(=O)[CH-]NC(=O)OCOC(C)=O | 190.8
CC(=O)[CH]NC(=O)OC[N+](=O)[O-]: CC(=O)[CH-]NC(=O)OC[N+](=O)[O-] | 208.8
CC(=O)[CH]OC(=O)NCC(C)C: CC(=O)[CH-]OC(=O)NCC(C)C | 215.4
CC(=O)[CH]OC(=O)NCC(C)(C)C: CC(=O)[CH-]OC(=O)NCC(C)(C)C | 216.7
[CH2]C(=O)COC(=O)NCC(C)C: [CH2-]C(=O)COC(=O)NCC(C)C | 217.5
[CH2]C(=O)COC(=O)NCBr: [CH2-]C(=O)COC(=O)NCBr | 225.1
[CH2]C(=O)CNC(=O)OCc1ccccc1: [CH2-]C(=O)CNC(=O)OCc1ccccc1 | 226.8
[CH2]C(=O)OCOC(=O)NCC(C)=O: [CH2-]C(=O)OCOC(=O)NCC(C)=O | 229.2
[CH2]C(=O)COC(=O)NCC(F)(F)F: [CH2-]C(=O)COC(=O)NCC(F)(F)F | 231.1
[CH2]C(=O)COC(=O)NCC(C)(C)C: [CH2-]C(=O)COC(=O)NCC(C)(C)C | 234.0
[CH2]C(=O)CNC(=O)OCOC(C)=O: [CH2-]C(=O)CNC(=O)OCOC(C)=O | 237.0
CC(=O)[CH]OC(=O)NCC(F)(F)F: CC(=O)[CH-]OC(=O)NCC(F)(F)F | 240.4
CC(=O)[CH]OC(=O)NCBr: CC(=O)[CH-]OC(=O)NCBr | 250.6
[CH2]C(=O)CNC(=O)OC[N+](=O)[O-]: [CH2-]C(=O)CNC(=O)OC[N+](=O)[O-] | 252.6
CC(=O)[CH]OC(=O)NCC#N: CC(=O)[CH-]OC(=O)NCC#N | 253.8
[CH2]C(=O)COC(=O)NCC#N: [CH2-]C(=O)COC(=O)NCC#N | 255.8
CC(=O)COC(=O)[N]CC(C)C: CC(=O)COC(=O)[N-]CC(C)C | 291.5
CC(=O)COC(=O)[N]CC(C)(C)C: CC(=O)COC(=O)[N-]CC(C)(C)C | 294.6
CC(=O)C[N]C(=O)OCc1ccccc1: CC(=O)C[N-]C(=O)OCc1ccccc1 | 304.3
CC(=O)C[N]C(=O)OCOC(C)=O: CC(=O)C[N-]C(=O)OCOC(C)=O | 311.0
CC(=O)COC(=O)[N]CC(F)(F)F: CC(=O)COC(=O)[N-]CC(F)(F)F | 340.8
CC(=O)COC(=O)[N]CC#N: CC(=O)COC(=O)[N-]CC#N | 356.6
CC(=O)C[N]C(=O)OC[N+](=O)[O-]: CC(=O)C[N-]C(=O)OC[N+](=O)[O-] | 357.6